Calculated conformers of O=C(C[C@@H]1CSCO[C@H]1/N=N/c1ccoc1)C1CCCCC1 (gas phase, atoms numbered as in the SMILES, hydrogens last, machine-learned potential, ±0.4 kJ/mol)

conformer: shape | relative energy (kJ/mol)
1: O1-C2-C3-C4 97°; C2-C3-C4-C5 -67°; O8-C9-N10-N11 -124°; N10-N11-C12-C13 0°; O1-C2-C17-C18 -32°; C3 on C4 equatorial; N10 on C9 equatorial; C2 on C17 equatorial | 0.00
2: O1-C2-C3-C4 93°; C2-C3-C4-C5 -81°; O8-C9-N10-N11 -139°; N10-N11-C12-C13 1°; O1-C2-C17-C18 101° | 7.20
3: O1-C2-C3-C4 -36°; C2-C3-C4-C5 81°; O8-C9-N10-N11 6°; N10-N11-C12-C13 -169°; O1-C2-C17-C18 -112°; C3 on C4 equatorial; N10 on C9 equatorial; C2 on C17 equatorial | 14.73
4: O1-C2-C3-C4 118°; C2-C3-C4-C5 -74°; O8-C9-N10-N11 3°; N10-N11-C12-C13 174°; O1-C2-C17-C18 15°; C3 on C4 equatorial; N10 on C9 equatorial; C2 on C17 axial | 19.55